Bond lengths and angles (computed, isolated molecules, atoms numbered as in the SMILES, hydrogens last)

NCSc1cc(C(=O)CC(N)=O)nc2n[nH]nc12:

{"bond": "N1-C2", "length_angstrom": 1.428}
{"bond": "C2-S3", "length_angstrom": 1.844}
{"bond": "S3-C4", "length_angstrom": 1.740}
{"bond": "C4:C5", "length_angstrom": 1.382}
{"bond": "C5:C6", "length_angstrom": 1.416}
{"bond": "C6-C7", "length_angstrom": 1.511}
{"bond": "C7=O8", "length_angstrom": 1.210}
{"bond": "C7-C9", "length_angstrom": 1.513}
{"bond": "C9-C10", "length_angstrom": 1.530}
{"bond": "C10-N11", "length_angstrom": 1.354}
{"bond": "C10=O12", "length_angstrom": 1.213}
{"bond": "C6:N13", "length_angstrom": 1.322}
{"bond": "N13:C14", "length_angstrom": 1.346}
{"bond": "C14:N15", "length_angstrom": 1.349}
{"bond": "N15:N16", "length_angstrom": 1.314}
{"bond": "N16:N17", "length_angstrom": 1.320}
{"bond": "N17:C18", "length_angstrom": 1.348}
{"bond": "C18:C4", "length_angstrom": 1.419}
{"bond": "C18:C14", "length_angstrom": 1.417}

{"angle": "N1-C2-S3", "value_degrees": 118.4}
{"angle": "C2-S3-C4", "value_degrees": 106.5}
{"angle": "S3-C4-C5", "value_degrees": 118.1}
{"angle": "S3-C4-C18", "value_degrees": 128.0}
{"angle": "C5-C4-C18", "value_degrees": 113.9}
{"angle": "C4-C5-C6", "value_degrees": 121.8}
{"angle": "C5-C6-C7", "value_degrees": 117.3}
{"angle": "C5-C6-N13", "value_degrees": 125.4}
{"angle": "C7-C6-N13", "value_degrees": 117.3}
{"angle": "C6-C7-O8", "value_degrees": 119.5}
{"angle": "C6-C7-C9", "value_degrees": 118.5}
{"angle": "O8-C7-C9", "value_degrees": 121.9}
{"angle": "C7-C9-C10", "value_degrees": 112.2}
{"angle": "C9-C10-N11", "value_degrees": 114.7}

NCSc1cc(N)c(N)nc1S(N)(=O)=O:

{"bond": "N1-C2", "length_angstrom": 1.431}
{"bond": "C2-S3", "length_angstrom": 1.849}
{"bond": "S3-C4", "length_angstrom": 1.764}
{"bond": "C4:C5", "length_angstrom": 1.402}
{"bond": "C5:C6", "length_angstrom": 1.379}
{"bond": "C6-N7", "length_angstrom": 1.397}
{"bond": "C6:C8", "length_angstrom": 1.412}
{"bond": "C8-N9", "length_angstrom": 1.385}
{"bond": "C8:N10", "length_angstrom": 1.322}
{"bond": "N10:C11", "length_angstrom": 1.338}
{"bond": "C11-S12", "length_angstrom": 1.795}
{"bond": "S12-N13", "length_angstrom": 1.629}
{"bond": "S12=O14", "length_angstrom": 1.428}
{"bond": "S12=O15", "length_angstrom": 1.423}
{"bond": "C11:C4", "length_angstrom": 1.389}

{"angle": "N1-C2-S3", "value_degrees": 116.9}
{"angle": "C2-S3-C4", "value_degrees": 98.6}
{"angle": "S3-C4-C5", "value_degrees": 120.2}
{"angle": "S3-C4-C11", "value_degrees": 123.2}
{"angle": "C5-C4-C11", "value_degrees": 116.6}
{"angle": "C4-C5-C6", "value_degrees": 120.7}
{"angle": "C5-C6-N7", "value_degrees": 124.1}
{"angle": "C5-C6-C8", "value_degrees": 117.4}
{"angle": "N7-C6-C8", "value_degrees": 118.4}
{"angle": "C6-C8-N9", "value_degrees": 118.8}
{"angle": "C6-C8-N10", "value_degrees": 122.7}
{"angle": "N9-C8-N10", "value_degrees": 118.4}
{"angle": "C8-N10-C11", "value_degrees": 118.7}
{"angle": "N10-C11-S12", "value_degrees": 115.1}

NC[Si@](CC(=O)Cl)(CC(F)(F)F)c1nnsc1[N+](=O)[O-]:

{"bond": "N1-C2", "length_angstrom": 1.472}
{"bond": "C2-Si3", "length_angstrom": 1.864}
{"bond": "Si3-C4", "length_angstrom": 1.885}
{"bond": "C4-C5", "length_angstrom": 1.494}
{"bond": "C5=O6", "length_angstrom": 1.191}
{"bond": "C5-Cl7", "length_angstrom": 1.777}
{"bond": "Si3-C8", "length_angstrom": 1.885}
{"bond": "C8-C9", "length_angstrom": 1.498}
{"bond": "C9-F10", "length_angstrom": 1.345}
{"bond": "C9-F11", "length_angstrom": 1.337}
{"bond": "C9-F12", "length_angstrom": 1.343}
{"bond": "Si3-C13", "length_angstrom": 1.889}
{"bond": "C13:N14", "length_angstrom": 1.375}
{"bond": "N14:N15", "length_angstrom": 1.294}
{"bond": "N15:S16", "length_angstrom": 1.668}
{"bond": "S16:C17", "length_angstrom": 1.687}
{"bond": "C17-N18", "length_angstrom": 1.439}
{"bond": "N18=O19", "length_angstrom": 1.224}
{"bond": "N18-O20", "length_angstrom": 1.219}
{"bond": "C17:C13", "length_angstrom": 1.372}

{"angle": "N1-C2-Si3", "value_degrees": 104.8}
{"angle": "C2-Si3-C4", "value_degrees": 108.2}
{"angle": "C2-Si3-C8", "value_degrees": 113.9}
{"angle": "C2-Si3-C13", "value_degrees": 105.8}
{"angle": "C4-Si3-C8", "value_degrees": 110.8}
{"angle": "C4-Si3-C13", "value_degrees": 110.9}
{"angle": "C8-Si3-C13", "value_degrees": 107.2}
{"angle": "Si3-C4-C5", "value_degrees": 113.2}
{"angle": "C4-C5-O6", "value_degrees": 125.7}
{"angle": "C4-C5-Cl7", "value_degrees": 114.3}
{"angle": "O6-C5-Cl7", "value_degrees": 120.0}
{"angle": "Si3-C8-C9", "value_degrees": 114.8}
{"angle": "C8-C9-F10", "value_degrees": 111.7}
{"angle": "C8-C9-F11", "value_degrees": 112.6}